One bond to hydrogen stretched or pressed, calculated positions (Å) and forces (kcal/mol/Å, ±0.2). Atoms in the order of the SMILES, hydrogens last

| molecule | bond | relaxed length (Å) | length (Å) | force on H, away from its neighbour (kcal/mol/Å) | energy above the relaxed shape (kcal/mol) |
| --- | --- | --- | --- | --- | --- |
| COC/C=C/C=C/C=C/Br | C1–H12 | 1.095 | 1.313 | -86.5 | 11.6 |

**COC/C=C/C=C/C=C/Br**

21
positions, forces
C -3.369 1.433 -2.005 12.2 -10.8 -69.1
O -2.221 0.959 -1.341 -7.2 2.5 -7.4
C -1.073 1.668 -1.734 1.3 1.8 0.2
C 0.129 1.156 -1.020 0.7 -0.9 1.1
C 0.117 0.157 -0.127 0.6 0.6 -0.4
C 1.309 -0.311 0.548 -0.4 0.7 -0.3
C 1.310 -1.308 1.453 0.6 -0.6 0.6
C 2.508 -1.763 2.126 -0.9 0.0 -0.2
C 2.494 -2.754 3.023 0.3 -0.2 0.2
Br 4.048 -3.347 3.897 -0.2 0.1 -0.1
H -3.541 2.492 -1.788 1.6 -0.9 -5.3
H -3.259 1.284 -3.305 -8.0 10.6 85.5
H -4.214 0.853 -1.649 0.7 -1.6 -4.4
H -1.201 2.740 -1.523 0.0 -0.6 -0.1
H -0.926 1.578 -2.819 -0.9 -0.5 -0.2
H 1.065 1.648 -1.265 -0.4 -0.1 0.0
H -0.823 -0.325 0.110 -0.1 -0.2 0.1
H 2.246 0.181 0.305 -0.2 -0.1 0.0
H 0.376 -1.803 1.699 0.1 0.1 0.0
H 3.442 -1.273 1.886 0.4 0.2 -0.2
H 1.603 -3.289 3.314 -0.1 0.0 0.0